# Calculated electron affinities of radicals (isolated molecules, 298.15 K, from a machine-learned potential, ±0.5 kcal/mol)

| radical | anion | electron affinity (kcal/mol) |
| --- | --- | --- |
| [CH2]S(=O)(=O)c1cnc(SC)cn1 | [CH2-]S(=O)(=O)c1cnc(SC)cn1 | 59.7 |
| CSc1cnc([S])cn1 | CSc1cnc([S-])cn1 | 64.8 |